## Bond dissociation enthalpy by substituent, calculated (gas phase, 298.15 K, machine-learned potential, ±0.02 eV)

substituent	molecule	product	bond dissociation enthalpy (eV)
allyl	C=CCC(C=C)OC(=O)CC(C)=O	[CH]=CC(CC=C)OC(=O)CC(C)=O + [H]	4.835
cyanomethyl	C=CC(CC#N)OC(=O)CC(C)=O	[CH]=CC(CC#N)OC(=O)CC(C)=O + [H]	4.868
dimethylphosphino	C=CC(OC(=O)CC(C)=O)P(C)C	[CH]=CC(OC(=O)CC(C)=O)P(C)C + [H]	4.865
4-chlorophenyl	C=CC(OC(=O)CC(C)=O)c1ccc(Cl)cc1	[CH]=CC(OC(=O)CC(C)=O)c1ccc(Cl)cc1 + [H]	4.863
methoxy	C=CC(OC)OC(=O)CC(C)=O	[CH]=CC(OC)OC(=O)CC(C)=O + [H]	4.884
H	C=CCOC(=O)CC(C)=O	[CH]=CCOC(=O)CC(C)=O + [H]	4.831
cyclobutyl	C=CC(OC(=O)CC(C)=O)C1CCC1	[CH]=CC(OC(=O)CC(C)=O)C1CCC1 + [H]	4.851